# Reaction enthalpies from bond strengths (computed, isolated molecules, 298.15 K, bond dissociation enthalpies in kJ/mol, ±1.9 kJ/mol)

COc1nncs1 + Br → CBr + Oc1nncs1; broken C-O in COc1nncs1 267.5, Br-H in Br 364.7; formed C-Br in CBr 293.5, O-H in Oc1nncs1 358.2; ΔH 632.2 - 651.7 = -19.5 kJ/mol

OCC#CCS + C → CC#CCO + CS; broken C-C in OCC#CCS 488.0, C-H in C 438.0; formed C-C in CC#CCO 526.4, C-H in CS 396.7; ΔH 926.0 - 923.1 = 2.9 kJ/mol